Geometry and vibrations (calculated, gas phase, Å, at the energy minimum):

CC(=O)[C@H]1C[C@@H](Br)OC1=O, C6H7BrO3:

Frequencies (harmonic, cm-1): 25, 68, 80, 160, 183, 227, 307, 336, 375, 442, 523, 576, 610, 652, 702, 776, 799, 885, 955, 979, 994, 1047, 1065, 1098, 1157, 1196, 1204, 1233, 1284, 1294, 1337, 1369, 1404, 1466, 1482, 1489, 1783, 1861, 3048, 3073, 3083, 3123, 3161, 3172, 3177
Zero-point energy: 79.0 kcal/mol
Entropy at 298.15 K (vibrations below 60 cm^-1 counted as 60): 417.8 J/(mol K)
Rotational constants (GHz): 1.312, 0.797, 0.643

17
CC(=O)[C@H]1C[C@@H](Br)OC1=O C6H7BrO3
C -0.024 -0.378 -2.309
C 0.655 0.304 -1.159
O 1.254 1.345 -1.271
C 0.626 -0.398 0.212
C 0.696 0.563 1.386
C -0.767 0.665 1.793
Br -1.683 2.089 0.808
O -1.358 -0.569 1.468
C -0.641 -1.191 0.479
O -1.010 -2.207 -0.022
H -1.103 -0.267 -2.194
H 0.293 0.084 -3.238
H 0.182 -1.447 -2.307
H 1.452 -1.111 0.185
H 1.132 1.519 1.117
H 1.253 0.125 2.214
H -0.957 0.874 2.837

CC(=O)[C@H]1C[C@@H](C#N)C(=O)O1, C7H7NO3:

Frequencies (harmonic, cm-1): 50, 65, 78, 138, 156, 189, 257, 315, 400, 438, 466, 479, 530, 582, 701, 714, 749, 786, 857, 893, 959, 998, 1020, 1044, 1080, 1105, 1167, 1203, 1218, 1253, 1307, 1335, 1356, 1367, 1404, 1464, 1480, 1502, 1781, 1868, 2295, 3050, 3091, 3105, 3122, 3129, 3163, 3174
Zero-point energy: 84.2 kcal/mol
Entropy at 298.15 K (vibrations below 60 cm^-1 counted as 60): 421.3 J/(mol K)
Rotational constants (GHz): 1.547, 1.039, 0.891

18
CC(=O)[C@H]1C[C@@H](C#N)C(=O)O1 C7H7NO3
C -0.862 -0.668 2.003
C 0.106 0.364 1.514
O 1.117 0.674 2.099
C -0.202 1.101 0.206
C 0.945 1.017 -0.802
C 0.551 -0.211 -1.624
C 1.054 -1.453 -1.038
N 1.435 -2.417 -0.526
C -0.983 -0.208 -1.521
O -1.758 -0.771 -2.226
O -1.348 0.558 -0.466
H -1.872 -0.260 2.029
H -0.877 -1.513 1.314
H -0.554 -1.005 2.987
H -0.442 2.129 0.470
H 1.906 0.933 -0.305
H 0.944 1.895 -1.444
H 0.840 -0.164 -2.670

CC(=O)[C@H]1C[C@@H](C(C)(C)C)OC1=O, C10H16O3:

Frequencies (harmonic, cm-1): 35, 51, 65, 101, 143, 167, 210, 217, 247, 258, 268, 284, 306, 327, 374, 390, 432, 489, 527, 540, 591, 612, 650, 729, 786, 801, 884, 952, 956, 961, 963, 966, 982, 1026, 1035, 1045, 1074, 1099, 1122, 1182, 1198, 1220, 1243, 1260, 1269, 1304, 1314, 1360, 1376, 1399, 1401, 1404, 1408, 1435, 1476, 1485, 1487, 1493, 1496, 1506, 1515, 1517, 1530, 1779, 1829, 3020, 3027, 3031, 3041, 3043, 3052, 3088, 3101, 3105, 3111, 3115, 3118, 3124, 3127, 3144, 3168
Zero-point energy: 155.8 kcal/mol
Entropy at 298.15 K (vibrations below 60 cm^-1 counted as 60): 487.0 J/(mol K)
Rotational constants (GHz): 1.538, 0.501, 0.435

29
CC(=O)[C@H]1C[C@@H](C(C)(C)C)OC1=O C10H16O3
C 1.403 -1.588 -3.723
C 1.319 -1.515 -2.228
O 2.194 -1.914 -1.496
C 0.047 -0.896 -1.651
C -0.123 -1.057 -0.151
C -0.825 0.234 0.262
C -0.522 0.779 1.657
C 0.956 1.128 1.814
C -1.364 2.035 1.881
C -0.921 -0.290 2.673
O -0.426 1.211 -0.730
C 0.036 0.620 -1.845
O 0.372 1.238 -2.815
H 2.362 -1.998 -4.021
H 1.260 -0.590 -4.137
H 0.595 -2.217 -4.101
H -0.809 -1.278 -2.214
H 0.863 -1.138 0.302
H -0.699 -1.937 0.121
H -1.909 0.121 0.166
H 1.598 0.253 1.717
H 1.264 1.866 1.075
H 1.124 1.549 2.805
H -1.187 2.432 2.880
H -1.113 2.806 1.154
H -2.428 1.810 1.789
H -0.789 0.094 3.684
H -1.969 -0.573 2.557
H -0.309 -1.187 2.573

CC(=O)[C@H]1C[C@H](C(N)=O)OC1=O, C7H9NO4:

Frequencies (harmonic, cm-1): 40, 55, 70, 97, 145, 153, 192, 268, 298, 323, 376, 408, 483, 519, 528, 580, 622, 675, 700, 711, 740, 819, 852, 922, 969, 1007, 1019, 1059, 1068, 1096, 1118, 1186, 1196, 1217, 1250, 1309, 1333, 1357, 1367, 1402, 1424, 1476, 1485, 1488, 1618, 1775, 1778, 1842, 3044, 3083, 3100, 3110, 3117, 3165, 3169, 3605, 3745
Zero-point energy: 102.3 kcal/mol
Entropy at 298.15 K (vibrations below 60 cm^-1 counted as 60): 451.3 J/(mol K)
Rotational constants (GHz): 1.855, 0.632, 0.513

21
CC(=O)[C@H]1C[C@H](C(N)=O)OC1=O C7H9NO4
C 2.513 1.812 1.147
C 1.629 0.602 1.089
O 1.406 -0.112 2.038
C 0.979 0.310 -0.268
C 0.353 -1.071 -0.350
C -1.072 -0.820 0.146
C -2.083 -1.734 -0.517
N -3.046 -1.125 -1.240
O -1.973 -2.937 -0.388
O -1.353 0.563 -0.150
C -0.213 1.249 -0.404
O -0.208 2.416 -0.663
H 3.422 1.611 0.579
H 2.768 2.037 2.177
H 2.016 2.659 0.674
H 1.685 0.541 -1.063
H 0.332 -1.422 -1.380
H 0.858 -1.805 0.269
H -1.141 -0.957 1.224
H -3.115 -0.125 -1.258
H -3.756 -1.694 -1.662